Tautomeric equilibria, calculated (gas phase, 298.15 K, from a machine-learned potential, ±2 kJ/mol):

| tautomer A | tautomer B | ΔH (A to B) (kJ/mol) | ΔG (A to B) (kJ/mol) |
| --- | --- | --- | --- |
| CSC(N)C(=O)NCS(C)(=O)=O | CSC(N)=C(O)NCS(C)(=O)=O | 92.3 | 91.6 |
| CSC(N)C(=O)NCS(C)(=O)=O | CSC(=N)C(O)NCS(C)(=O)=O | 73.6 | 74.4 |
| CSC(N)C(=O)NCS(C)(=O)=O | CSC(N)C(O)=NCS(C)(=O)=O | 54.9 | 53.5 |
| CSC(N)C(=O)NC[N+](=O)[O-] | CSC(=N)C(O)NC[N+](=O)[O-] | 74.0 | 76.1 |
| CSC(N)C(=O)NC[N+](=O)[O-] | CSC(N)C(O)=NC=[N+]([O-])O | 83.3 | 84.8 |
| CSC(N)C(=O)NC[N+](=O)[O-] | CSC(N)=C(O)NC=[N+]([O-])O | 110.6 | 107.4 |
| CSC(N)C(=O)NC[N+](=O)[O-] | CSC(N)C(O)=NC[N+](=O)[O-] | 58.3 | 59.5 |
| CSC(N)C(=O)NCc1ccccc1 | CSC(N)C(O)=NCc1ccccc1 | 72.4 | 70.4 |
| CSC(N)C(=O)NCc1ccccc1 | CSC(N)=C(O)NCc1ccccc1 | 81.6 | 80.0 |
| CSC(N)C(=O)NCc1ccccc1 | CSC(=N)C(O)NCc1ccccc1 | 87.2 | 85.8 |